## Conformers (computed, isolated molecules, atoms numbered as in the SMILES, hydrogens last, machine-learned potential, ±0.4 kJ/mol)

### CC(=O)COC(=O)CN(C)C

conformer: shape | energy above the lowest (kJ/mol)
- 1: C1-C2-C4-O5 173°; C2-C4-O5-C6 -71°; C4-O5-C6-O7 -7°; O5-C6-C8-N9 -177°; C6-C8-N9-C10 -66° | 0.0
- 2: C1-C2-C4-O5 -167°; C2-C4-O5-C6 70°; C4-O5-C6-O7 4°; O5-C6-C8-N9 84°; C6-C8-N9-C10 -70° | 1.5
- 3: C1-C2-C4-O5 -172°; C2-C4-O5-C6 71°; C4-O5-C6-O7 7°; O5-C6-C8-N9 179°; C6-C8-N9-C10 -70° | 2.1
- 4: C1-C2-C4-O5 -174°; C2-C4-O5-C6 72°; C4-O5-C6-O7 7°; O5-C6-C8-N9 -175°; C6-C8-N9-C10 -71° | 2.1
- 5: C1-C2-C4-O5 172°; C2-C4-O5-C6 -73°; C4-O5-C6-O7 -5°; O5-C6-C8-N9 -32°; C6-C8-N9-C10 171° | 2.4

### O=C(O)CCCc1ccc([N+](=O)[O-])cc1

- 1: O1-C2-O3-H16 -1°; O1-C2-C4-C5 -6°; C2-C4-C5-C6 -67°; C4-C5-C6-C7 -59°; C5-C6-C7-C8 -72° | 0.0
- 2: O1-C2-O3-H16 -1°; O1-C2-C4-C5 -10°; C2-C4-C5-C6 -70°; C4-C5-C6-C7 177°; C5-C6-C7-C8 -86° | 0.2
- 3: O1-C2-O3-H16 0°; O1-C2-C4-C5 99°; C2-C4-C5-C6 -63°; C4-C5-C6-C7 -65°; C5-C6-C7-C8 97° | 0.8
- 4: O1-C2-O3-H16 0°; O1-C2-C4-C5 3°; C2-C4-C5-C6 179°; C4-C5-C6-C7 63°; C5-C6-C7-C8 71° | 2.8
- 5: O1-C2-O3-H16 0°; O1-C2-C4-C5 -1°; C2-C4-C5-C6 179°; C4-C5-C6-C7 180°; C5-C6-C7-C8 -89° | 4.1